Reaction enthalpies from bond strengths (calculated, isolated molecules, 298.15 K, bond dissociation enthalpies in kJ/mol, from a machine-learned potential, ±2 kJ/mol)

Cc1cc(C(C)(C)C)nc(C(F)(F)F)c1 + hydrogen, [H][H] → methane, C + CC(C)(C)c1cccc(C(F)(F)F)n1: ΔH -35 kJ/mol
  broken: C-C in Cc1cc(C(C)(C)C)nc(C(F)(F)F)c1 435, H-H in hydrogen, [H][H] 435
  formed: C-H in methane, C 438, C-H in CC(C)(C)c1cccc(C(F)(F)F)n1 467

CCC(=O)c1ccccc1 + chlorine, ClCl → CCC(=O)c1ccc(Cl)cc1 + hydrogen chloride, Cl: ΔH -123 kJ/mol
  broken: C-H in CCC(=O)c1ccccc1 472, Cl-Cl in chlorine, ClCl 242
  formed: C-Cl in CCC(=O)c1ccc(Cl)cc1 406, H-Cl in hydrogen chloride, Cl 431

O=CC1C=C1 + hydrogen fluoride, F → O=CF + C1=CC1: ΔH 13 kJ/mol
  broken: C-C in O=CC1C=C1 366, F-H in hydrogen fluoride, F 570
  formed: C-F in O=CF 504, C-H in C1=CC1 419

C=CCS(=O)(=O)NCOC(C)=O + hydrogen, [H][H] → ethylene, C=C + CC(=O)OCNS(C)(=O)=O: ΔH -30 kJ/mol
  broken: C-C in C=CCS(=O)(=O)NCOC(C)=O 428, H-H in hydrogen, [H][H] 435
  formed: C-H in ethylene, C=C 462, C-H in CC(=O)OCNS(C)(=O)=O 431

N#Cc1ccc(CC(C=O)C(=O)O)cc1 + methane, C → acetaldehyde, CC=O + N#Cc1ccc(CCC(=O)O)cc1: ΔH 2 kJ/mol
  broken: C-C in N#Cc1ccc(CC(C=O)C(=O)O)cc1 313, C-H in methane, C 438
  formed: C-C in acetaldehyde, CC=O 353, C-H in N#Cc1ccc(CCC(=O)O)cc1 396